## Proton affinity by substituent, computed (isolated molecules, 298.15 K, from a machine-learned potential, ±2 kJ/mol)

substituent: molecule, product, proton affinity (kJ/mol)
chloromethyl: CC(=O)OCN(C=O)CCCl, CC(=O)OCN(C=[OH+])CCCl, 884
4-pyridyl: CC(=O)OCN(C=O)Cc1ccncc1, CC(=O)OCN(C=[OH+])Cc1ccncc1, 885
mercapto: CC(=O)OCN(C=O)CS, CC(=O)OCN(C=[OH+])CS, 879
H: CC(=O)OCN(C)C=O, CC(=O)OCN(C)C=[OH+], 898
cyclobutyl: CC(=O)OCN(C=O)CC1CCC1, CC(=O)OCN(C=[OH+])CC1CCC1, 911
hydroxymethyl: CC(=O)OCN(C=O)CCO, CC(=O)OCN(C=[OH+])CCO, 914